Vibrations, computed (isolated molecules, harmonic):

CC(=O)CC(=O)c1cccc(OC(C)=O)c1, C12H12O4

Vibrational wavenumbers, cm⁻¹: 31, 36, 44, 54, 74, 86, 94, 135, 152, 171, 195, 272, 316, 322, 382, 414, 436, 480, 501, 509, 537, 554, 598, 616, 672, 698, 722, 749, 810, 843, 880, 914, 925, 940, 953, 990, 1004, 1018, 1033, 1053, 1071, 1081, 1105, 1155, 1176, 1215, 1246, 1251, 1273, 1314, 1327, 1352, 1400, 1410, 1465, 1472, 1480, 1482, 1487, 1488, 1527, 1638, 1651, 1730, 1775, 1824, 3043, 3068, 3082, 3115, 3143, 3154, 3167, 3184, 3195, 3210, 3218, 3221
Zero-point energy: 571 kJ/mol
Entropy at 298.15 K (vibrations below 60 cm^-1 counted as 60): 537.5 J/(mol K)
Rotational constants (GHz): 0.745, 0.362, 0.267

C/N=C/C=C/[N+](=O)[O-], C4H6N2O2

Vibrational wavenumbers, cm⁻¹: 67, 107, 112, 166, 237, 280, 347, 371, 484, 622, 708, 749, 863, 964, 975, 1000, 1042, 1134, 1137, 1199, 1236, 1299, 1385, 1390, 1442, 1487, 1506, 1590, 1675, 1704, 3004, 3026, 3101, 3122, 3218, 3248
Zero-point energy: 275 kJ/mol
Entropy at 298.15 K (vibrations below 60 cm^-1 counted as 60): 377.0 J/(mol K)
Rotational constants (GHz): 9.591, 0.744, 0.693

C/N=C/C=C\[N+](=O)[O-], C4H6N2O2

Vibrational wavenumbers, cm⁻¹: 27, 92, 140, 198, 207, 281, 381, 424, 498, 641, 695, 789, 837, 935, 974, 999, 1039, 1107, 1138, 1175, 1248, 1341, 1387, 1404, 1441, 1488, 1504, 1588, 1658, 1693, 3010, 3102, 3119, 3137, 3186, 3257
Zero-point energy: 276 kJ/mol
Entropy at 298.15 K (vibrations below 60 cm^-1 counted as 60): 375.2 J/(mol K)
Rotational constants (GHz): 6.709, 0.935, 0.825